## Electron affinities of radicals (calculated, isolated molecules, 298.15 K, ±0.5 kcal/mol)

{"radical": "CC#C[C]1CCC1=O", "anion": "CC#C[C-]1CCC1=O", "electron_affinity_kcal_per_mol": 43.7}
{"radical": "CC#CC1C[CH]C1=O", "anion": "CC#CC1C[CH-]C1=O", "electron_affinity_kcal_per_mol": 46.1}
{"radical": "[CH2]C(=O)C1CCC1=O", "anion": "[CH2-]C(=O)C1CCC1=O", "electron_affinity_kcal_per_mol": 50.8}
{"radical": "CC(=O)[C]1CCC1=O", "anion": "CC(=O)[C-]1CCC1=O", "electron_affinity_kcal_per_mol": 64.6}
{"radical": "CC(=O)C1C[CH]C1=O", "anion": "CC(=O)C1C[CH-]C1=O", "electron_affinity_kcal_per_mol": 51.1}
{"radical": "[CH2]C(=O)NC1CCC1=O", "anion": "[CH2-]C(=O)NC1CCC1=O", "electron_affinity_kcal_per_mol": 43.6}
{"radical": "CC(=O)[N]C1CCC1=O", "anion": "CC(=O)[N-]C1CCC1=O", "electron_affinity_kcal_per_mol": 68.1}
{"radical": "CC(=O)N[C]1CCC1=O", "anion": "CC(=O)N[C-]1CCC1=O", "electron_affinity_kcal_per_mol": 44.4}
{"radical": "CC(=O)NC1C[CH]C1=O", "anion": "CC(=O)NC1C[CH-]C1=O", "electron_affinity_kcal_per_mol": 52.8}
{"radical": "CC(C)[C]1CCC1=O", "anion": "CC(C)[C-]1CCC1=O", "electron_affinity_kcal_per_mol": 39.0}
{"radical": "CC(C)C1C[CH]C1=O", "anion": "CC(C)C1C[CH-]C1=O", "electron_affinity_kcal_per_mol": 43.1}